Computed conformers (isolated molecules, atoms numbered as in the SMILES, hydrogens last, ±0.1 kcal/mol)

**C=CC[C@](N)(O)C[Si](C)(C)C**

conformer	shape	ΔE (kcal/mol)
1	C1-C2-C3-C4 -112°; C2-C3-C4-N5 57°; C3-C4-N5-H17 -42°; C3-C4-O6-H19 166°; C3-C4-C7-Si8 -174°	0.00
2	C1-C2-C3-C4 -103°; C2-C3-C4-N5 179°; C3-C4-N5-H17 -179°; C3-C4-O6-H19 -52°; C3-C4-C7-Si8 -58°	0.47
3	C1-C2-C3-C4 101°; C2-C3-C4-N5 57°; C3-C4-N5-H17 178°; C3-C4-O6-H19 49°; C3-C4-C7-Si8 55°	0.66
4	C1-C2-C3-C4 -116°; C2-C3-C4-N5 53°; C3-C4-N5-H17 -36°; C3-C4-O6-H19 156°; C3-C4-C7-Si8 56°	1.05
5	C1-C2-C3-C4 -122°; C2-C3-C4-N5 -64°; C3-C4-N5-H17 82°; C3-C4-O6-H19 161°; C3-C4-C7-Si8 79°	1.08

**C=CC[C@](N)(O)c1ccc(C#N)cc1**

conformer	shape	ΔE (kcal/mol)
1	C1-C2-C3-C4 -106°; C2-C3-C4-N5 177°; C3-C4-N5-H20 -63°; C3-C4-O6-H22 -36°; C3-C4-C7-C8 -68°	0.00
2	C1-C2-C3-C4 -105°; C2-C3-C4-N5 64°; C3-C4-N5-H20 -174°; C3-C4-O6-H22 65°; C3-C4-C7-C8 -79°	0.68
3	C1-C2-C3-C4 109°; C2-C3-C4-N5 -64°; C3-C4-N5-H20 165°; C3-C4-O6-H22 79°; C3-C4-C7-C8 -90°	1.26
4	C1-C2-C3-C4 -119°; C2-C3-C4-N5 -59°; C3-C4-N5-H20 -55°; C3-C4-O6-H22 52°; C3-C4-C7-C8 -87°	1.77
5	C1-C2-C3-C4 106°; C2-C3-C4-N5 60°; C3-C4-N5-H20 179°; C3-C4-O6-H22 55°; C3-C4-C7-C8 -64°	1.80

**C=CC[C@](N)(O)c1ccc(C(F)(F)F)cc1**

conformer	shape	ΔE (kcal/mol)
1	C1-C2-C3-C4 -106°; C2-C3-C4-N5 178°; C3-C4-N5-H22 -64°; C3-C4-O6-H24 -37°; C3-C4-C7-C8 111°	0.00
2	C1-C2-C3-C4 -106°; C2-C3-C4-N5 64°; C3-C4-N5-H22 -52°; C3-C4-O6-H24 66°; C3-C4-C7-C8 -78°	0.80
3	C1-C2-C3-C4 -118°; C2-C3-C4-N5 -62°; C3-C4-N5-H22 -64°; C3-C4-O6-H24 -176°; C3-C4-C7-C8 81°	1.11
4	C1-C2-C3-C4 109°; C2-C3-C4-N5 -65°; C3-C4-N5-H22 164°; C3-C4-O6-H24 80°; C3-C4-C7-C8 -90°	1.25
5	C1-C2-C3-C4 -112°; C2-C3-C4-N5 59°; C3-C4-N5-H22 -58°; C3-C4-O6-H24 -49°; C3-C4-C7-C8 -66°	1.92